Computed isomers (gas phase, 298.15 K)

C7H13FN2O4S2 (±0.3 kcal/mol)

isomer: ΔH relative to the lowest isomer listed (kcal/mol)
- CC(=O)N[C@@]1(F)OCCC[C@@H](S(N)(=O)=O)S1: 0.6
- CC(=O)N[C@@]1(F)OCCC[C@H](S(N)(=O)=O)S1: 0.0

C10H12O4 (±0.6 kcal/mol)

- COC[C@@H](O)/C=C/C(=O)c1ccco1: 47.8
- C=C[C@@H](CC(=O)O)OC(=O)CC#CC: 35.8
- C[C@@H](Cc1ccco1)OC(=O)CC=O: 17.1
- COC(=O)COc1cccc(CO)c1: 15.7
- COCOc1cccc(C(=O)OC)c1: 15.3
- O=CC[C@@H](O)[C@@H](O)Oc1ccccc1: 14.7
- CC(=O)OCOc1cccc(CO)c1: 7.8
- O=C(OCCO)c1cccc(CO)c1: 4.5
- COc1ccc([C@@H](CO)C(=O)O)cc1: 1.8
- O=C(O)[C@@H](CO)COc1ccccc1: 1.3
- CC(=O)O[C@@H](O)COc1ccccc1: 1.2
- O=C(O)c1cccc(OCCCO)c1: 0.0

C15H25N5O2S2 (±0.3 kcal/mol)

- Cc1nc2c(s1)C[C@@](O)(CC(=O)[C@H]1CCCSC1)[C@@H](NN)NCN2: 4.6
- Cc1nc2c(s1)C[C@@](O)(CC(=O)[C@H]1CCCSC1)[C@H](NN)NCN2: 2.8
- Cc1nc2c(s1)C[C@@](O)(CC(=O)[C@@H]1CCCSC1)[C@H](NN)NCN2: 0.0

C12H21N3OSi (±0.3 kcal/mol)

- CC/C=C\N(C(=O)C[Si](C)(C)C)c1cc[nH]n1: 2.6
- CC/C=C/N(C(=O)C[Si](C)(C)C)c1cc[nH]n1: 0.0

C10H16Si (±0.5 kcal/mol)

- C#CCC1=C[C@@H]([Si](C)(C)C)C1: 43.7
- C#CC[C@@H]1C=C([Si](C)(C)C)C1: 42.8
- CC#CC1=C[C@@H]([Si](C)(C)C)C1: 36.6
- C#CC1=CCC[C@@H]1[Si](C)(C)C: 17.2
- C[Si](C)(C)[C@H]1[C@@H]2C=CC=C[C@@H]21: 2.5
- C[Si](C)(C)C1C=CC=CC=C1: 0.0

C6H8BNO2 (±0.5 kcal/mol)

- C#CC/C=C/C=N/B(O)O: 56.3
- C#CC[C@@H](C#N)CB(O)O: 50.5
- COB(O)c1cccnc1: 21.7
- N#C[C@@H]1CCC=C1B(O)O: 20.1
- C=Cc1ccc(B(O)O)[nH]1: 14.2
- Cc1cccc(B(O)O)n1: 9.4
- Cc1ccc(B(O)O)nc1: 2.5
- Nc1ccc(B(O)O)cc1: 0.0

C6H7NO6 (±0.2 kcal/mol)

- O=C(O)C/C=C/C(=O)OC[N+](=O)[O-]: 0.2
- O=C(O)C/C=C\C(=O)OC[N+](=O)[O-]: 0.0

C9H16S (±0.2 kcal/mol)

- S[C@@H]1CCCC[C@@H]1C1CC1: 0.6
- S[C@@H]1CCCC[C@H]1C1CC1: 0.0